**Proton affinities, computed (isolated molecules, 298.15 K, ±2 kJ/mol)**

CCOc1cccc(OC(F)(F)F)c1

ion formed: atom | proton affinity (kJ/mol)
CC[OH+]c1cccc(OC(F)(F)F)c1: O | 781
CCOc1cccc([OH+]C(F)(F)F)c1: O | 706

CSc1cnccc1S

CSc1c[nH+]ccc1S: N | 943
C[SH+]c1cnccc1S: S | 811

CC(=O)c1cc(C(N)=O)ccn1

CC(=O)c1cc(C(N)=O)cc[nH+]1: N | 919
CC(=[OH+])c1cc(C(N)=O)ccn1: O | 868
CC(=O)c1cc(C(N)=[OH+])ccn1: O | 853

CSCC(=O)NCC=O

CSCC(=[OH+])NCC=O: O | 896
C[SH+]CC(=O)NCC=O: S | 857

COP(OC)OCS

CO[PH+](OC)OCS: P | 928
COP(OCS)[OH+]C: O | 832
COP(OC)[OH+]CS: O | 824
COP(OC)OC[SH2+]: S | 794

COc1ccc2ccc(N(C)C)nc2c1

COc1ccc2ccc(N(C)C)[nH+]c2c1: N | 1004
COc1ccc2ccc([NH+](C)C)nc2c1: N | 950
C[OH+]c1ccc2ccc(N(C)C)nc2c1: O | 812

CCC1CCCCCC1SC

CCC1CCCCCC1[SH+]C: S | 868

CNC(=O)Cc1ccc(F)cc1

CNC(=[OH+])Cc1ccc(F)cc1: O | 905